Calculated positions (Å), relaxed positions (Å), forces (eV/Å, ±0.009) and work on the way back, half of force times distance (eV), distorted molecules. Atoms in the order of the SMILES, hydrogens last

**N#CC[C@H](C#N)c1ccco1**

{"atoms": ["N", "C", "C", "C", "C", "N", "C", "C", "C", "C", "O", "H", "H", "H", "H", "H", "H"],
 "positions": [[1.145, -2.507, -1.791], [1.045, -2.179, -0.676], [0.777, -1.708, 0.709], [0.935, -0.162, 0.82], [0.889, 0.222, 2.26], [0.74, 0.472, 3.334], [-0.128, 0.484, -0.035], [0.096, 1.382, -1.051], [-1.279, 1.811, -1.485], [-2.094, 0.916, -0.699], [-1.367, 0.226, 0.197], [1.503, -2.166, 1.379], [-0.217, -1.953, 1.135], [1.911, 0.083, 0.495], [0.909, 1.848, -1.439], [-1.603, 2.413, -2.242], [-3.188, 0.844, -0.703]],
 "relaxed_positions": [[1.169, -2.499, -1.772], [0.993, -2.168, -0.679], [0.787, -1.716, 0.695], [0.929, -0.182, 0.793], [0.828, 0.21, 2.206], [0.751, 0.486, 3.326], [-0.076, 0.532, -0.045], [0.034, 1.431, -1.05], [-1.304, 1.722, -1.469], [-2.113, 0.972, -0.684], [-1.381, 0.234, 0.195], [1.515, -2.198, 1.345], [-0.208, -2.009, 1.022], [1.917, 0.11, 0.438], [0.95, 1.833, -1.446], [-1.615, 2.392, -2.249], [-3.178, 0.849, -0.623]],
 "forces": [[0.123, 0.298, 1.111], [-0.857, -0.014, -0.216], [0.306, 0.079, 0.548], [-1.204, -0.871, 0.585], [0.065, -1.514, -6.292], [-0.556, 1.329, 5.626], [4.783, 1.666, -0.661], [-4.994, 0.068, 0.592], [0.845, -5.563, 4.512], [-0.124, 3.306, -2.326], [-2.488, -0.786, 0.103], [0.071, -0.141, -0.05], [0.436, -0.222, -0.852], [0.82, 0.522, -0.752], [2.6, 0.678, -0.584], [-0.612, 1.454, -1.724], [0.784, -0.287, 0.381]],
 "work": [[0.013], [0.023], [-0.003], [0.004], [0.177], [-0.016], [0.168], [0.157], [0.273], [0.076], [0.014], [0.004], [0.056], [0.031], [0.05], [-0.006], [0.018]]}

Sum of the work: 1.040 eV. Energy above the relaxed shape: 1.041 eV

**O=C(O)[C@H](C[N+](=O)[O-])[C@@H]1CO1**

{"atoms": ["O", "C", "O", "C", "C", "N", "O", "O", "C", "C", "O", "H", "H", "H", "H", "H", "H", "H"],
 "positions": [[-1.482, -1.672, -0.683], [-0.335, -1.348, -0.429], [0.711, -2.185, -0.56], [0.08, -0.038, 0.159], [-1.051, 0.639, 0.98], [-1.319, -0.158, 2.219], [-2.219, 0.273, 2.908], [-0.708, -1.19, 2.422], [0.444, 0.912, -1.037], [1.827, 1.029, -1.501], [1.181, 2.072, -0.685], [0.363, -3.038, -0.93], [0.985, -0.169, 0.761], [-1.957, 0.638, 0.401], [-0.774, 1.628, 1.268], [-0.363, 1.061, -1.698], [1.983, 1.284, -2.507], [2.582, 0.44, -0.963]],
 "relaxed_positions": [[-1.466, -1.666, -0.695], [-0.337, -1.38, -0.401], [0.71, -2.199, -0.579], [0.091, -0.036, 0.143], [-1.021, 0.598, 0.944], [-1.334, -0.175, 2.189], [-2.213, 0.281, 2.896], [-0.699, -1.194, 2.411], [0.431, 0.87, -1.02], [1.808, 1.017, -1.476], [1.183, 2.029, -0.676], [0.36, -3.021, -0.95], [0.983, -0.164, 0.754], [-1.954, 0.634, 0.387], [-0.754, 1.597, 1.274], [-0.375, 1.05, -1.724], [2.002, 1.305, -2.5], [2.587, 0.456, -0.975]],
 "forces": [[1.148, 0.531, -0.065], [-1.203, -1.155, 0.609], [-0.434, -0.773, -0.67], [0.225, 1.7, -0.6], [1.407, -1.602, -0.9], [-0.58, 0.073, -0.38], [-0.26, 0.236, 0.502], [0.344, -0.035, -0.039], [0.591, -0.876, 1.82], [-0.654, -0.3, 1.88], [0.364, -0.607, -0.541], [0.324, 1.089, 0.453], [-0.271, 0.002, -0.102], [-0.448, 0.02, 0.015], [0.14, 0.583, 0.295], [-0.809, 0.295, -0.875], [0.394, 0.39, -1.006], [-0.276, 0.428, -0.395]],
 "work": [[0.011], [0.028], [0.012], [0.008], [0.07], [0.009], [-0.003], [0.002], [0.03], [0.032], [0.011], [0.004], [0.001], [-0.001], [-0.007], [0.015], [0.004], [0.005]]}

Sum of the work: 0.232 eV. Energy above the relaxed shape: 0.236 eV

**O=C(O)[C@H]1CC[C@H](c2cccs2)C1=O**

{"atoms": ["O", "C", "O", "C", "C", "C", "C", "C", "C", "C", "C", "S", "C", "O", "H", "H", "H", "H", "H", "H", "H", "H", "H", "H"],
 "positions": [[2.007, -3.87, 0.25], [1.921, -2.747, 0.754], [2.297, -2.48, 2.02], [1.45, -1.505, -0.065], [0.67, -1.867, -1.317], [-0.149, -0.551, -1.594], [-0.601, -0.134, -0.236], [-0.992, 1.354, -0.044], [-1.992, 1.799, 0.76], [-2.094, 3.237, 0.744], [-1.101, 3.794, -0.053], [-0.11, 2.619, -0.78], [0.561, -0.537, 0.676], [0.726, -0.151, 1.829], [1.918, -1.563, 2.255], [2.344, -0.949, -0.311], [1.311, -2.14, -2.126], [-0.038, -2.696, -1.123], [-0.97, -0.706, -2.296], [0.513, 0.159, -2.0], [-1.435, -0.742, 0.087], [-2.67, 1.181, 1.297], [-2.774, 3.813, 1.277], [-0.876, 4.835, -0.25]],
 "relaxed_positions": [[2.023, -3.825, 0.278], [1.909, -2.732, 0.759], [2.218, -2.479, 2.034], [1.443, -1.534, -0.052], [0.662, -1.855, -1.322], [-0.127, -0.569, -1.589], [-0.589, -0.117, -0.199], [-0.985, 1.309, -0.026], [-1.995, 1.807, 0.749], [-2.05, 3.228, 0.742], [-1.075, 3.781, -0.035], [-0.092, 2.584, -0.764], [0.559, -0.557, 0.709], [0.739, -0.206, 1.853], [1.916, -1.581, 2.263], [2.348, -0.965, -0.299], [1.307, -2.142, -2.147], [-0.013, -2.689, -1.127], [-0.96, -0.71, -2.274], [0.531, 0.188, -2.02], [-1.434, -0.743, 0.111], [-2.669, 1.175, 1.307], [-2.779, 3.809, 1.284], [-0.889, 4.823, -0.23]],
 "forces": [[-0.199, 2.576, 1.204], [0.265, -1.368, -0.891], [-1.02, 1.323, -0.241], [-0.138, -1.384, 0.469], [-1.235, 0.621, 0.159], [-0.116, -2.01, -0.351], [0.082, 1.984, 0.945], [0.34, -2.139, -0.096], [-0.143, 1.547, -0.369], [2.247, -0.942, -1.428], [-0.71, 0.149, 0.593], [-0.011, -0.145, -0.049], [-0.252, 0.451, 1.252], [0.046, -0.602, -1.081], [0.704, -1.421, -0.343], [0.432, 0.181, -0.137], [0.28, -0.209, -0.505], [0.508, 0.337, -0.01], [0.116, 0.028, 0.096], [0.789, 1.048, -0.589], [-0.386, -0.194, 0.138], [-0.244, -0.478, 0.286], [-1.132, 0.796, 0.832], [-0.224, -0.148, 0.116]],
 "work": [[0.073], [-0.014], [0.039], [0.024], [0.008], [0.016], [0.035], [0.048], [0.008], [0.055], [-0.005], [0.002], [0.016], [0.004], [0.011], [-0.001], [0.005], [0.008], [0.002], [0.028], [0.002], [0.003], [0.004], [0.004]]}

Sum of the work: 0.374 eV. Energy above the relaxed shape: 0.380 eV

**CC(=O)C1=CCC[C@H]1[C@@H]1CO1**

{"atoms": ["C", "C", "O", "C", "C", "C", "C", "C", "C", "C", "O", "H", "H", "H", "H", "H", "H", "H", "H", "H", "H", "H", "H"],
 "positions": [[-0.174, 1.426, -2.705], [0.439, 1.128, -1.409], [1.736, 1.258, -1.579], [-0.171, 0.631, -0.26], [-1.438, 0.256, -0.083], [-1.689, -0.266, 1.348], [-0.53, 0.167, 2.125], [0.263, 0.307, 1.167], [1.213, -1.111, 1.023], [1.623, -1.72, -0.149], [0.644, -2.451, 0.551], [-0.954, 1.869, -2.348], [0.307, 1.775, -3.488], [-0.75, 0.381, -3.146], [-2.143, 0.247, -0.844], [-2.812, 0.071, 1.591], [-1.854, -1.451, 1.022], [-0.237, -0.635, 2.832], [-0.588, 1.196, 2.564], [1.262, 1.084, 1.382], [1.796, -1.142, 2.127], [2.704, -2.392, 0.015], [1.396, -1.438, -1.136]],
 "relaxed_positions": [[-0.288, 1.378, -2.671], [0.526, 1.114, -1.429], [1.719, 1.361, -1.39], [-0.156, 0.554, -0.247], [-1.456, 0.238, -0.154], [-1.811, -0.265, 1.215], [-0.593, 0.16, 2.055], [0.571, 0.266, 1.045], [1.361, -1.021, 1.019], [1.713, -1.758, -0.188], [0.638, -2.203, 0.649], [-1.09, 2.084, -2.456], [0.362, 1.783, -3.44], [-0.748, 0.456, -3.026], [-2.171, 0.318, -0.961], [-2.747, 0.156, 1.584], [-1.924, -1.35, 1.19], [-0.376, -0.536, 2.864], [-0.781, 1.14, 2.492], [1.266, 1.069, 1.296], [1.991, -1.17, 1.891], [2.588, -2.395, -0.186], [1.408, -1.377, -1.153]],
 "forces": [[-2.93, -7.775, 1.376], [8.297, 0.251, -3.92], [-3.142, -0.489, 2.539], [-2.574, -0.625, 3.958], [-0.324, 0.062, 0.737], [-7.017, -2.223, -3.662], [-7.943, -0.248, 9.711], [19.211, 1.046, -11.123], [-1.251, 2.116, 4.855], [5.325, -4.329, -0.195], [-0.775, 1.911, 1.04], [-5.349, 3.832, 0.548], [2.791, 2.021, -2.808], [1.605, 2.433, 1.24], [-1.582, -0.192, -1.117], [2.466, -0.689, 0.159], [0.855, 2.557, 1.724], [-0.117, 0.99, 0.111], [-1.123, -1.082, 0.556], [-2.355, -2.023, -0.339], [-1.24, -0.438, -3.307], [-2.684, 2.308, -1.132], [-0.145, 0.587, -0.949]],
 "work": [[0.377], [0.398], [0.241], [0.03], [-0.024], [0.67], [-0.089], [3.616], [-0.007], [0.326], [0.29], [0.746], [0.017], [0.167], [0.081], [0.05], [0.244], [0.059], [0.119], [0.025], [0.275], [0.266], [0.025]]}

Sum of the work: 7.904 eV. Energy above the relaxed shape: 7.768 eV

**COC(=O)/C=C(/C)P(C)C**

{"atoms": ["C", "O", "C", "O", "C", "C", "C", "P", "C", "C", "H", "H", "H", "H", "H", "H", "H", "H", "H", "H", "H", "H", "H"],
 "positions": [[-2.119, -2.652, 2.201], [-1.926, -2.117, 1.0], [-0.936, -1.18, 0.795], [-0.7, -0.712, 1.761], [-0.759, -1.043, -0.549], [0.426, -0.141, -1.065], [0.6, -0.083, -2.385], [1.448, 0.667, 0.194], [2.313, 1.56, -0.923], [0.432, 1.903, 0.755], [-1.391, -2.946, 2.829], [-2.647, -1.801, 2.747], [-2.978, -3.536, 2.253], [-1.368, -1.516, -1.062], [-0.217, -0.629, -2.967], [1.46, -0.194, -2.688], [0.365, 0.933, -2.698], [1.919, 2.483, -1.598], [3.041, 2.371, -0.317], [3.098, 1.182, -1.508], [0.943, 2.803, 1.338], [-0.123, 2.568, 0.046], [-0.527, 1.748, 1.625]],
 "relaxed_positions": [[-2.253, -2.598, 2.325], [-1.922, -2.243, 0.98], [-1.008, -1.26, 0.875], [-0.508, -0.721, 1.836], [-0.714, -0.968, -0.532], [0.268, -0.144, -0.946], [0.5, -0.003, -2.425], [1.403, 0.717, 0.218], [2.391, 1.75, -0.946], [0.309, 2.053, 0.85], [-1.367, -2.944, 2.853], [-2.667, -1.743, 2.852], [-2.986, -3.392, 2.245], [-1.317, -1.5, -1.257], [-0.182, -0.641, -2.985], [1.522, -0.276, -2.687], [0.355, 1.028, -2.746], [1.79, 2.381, -1.601], [3.015, 2.395, -0.326], [3.057, 1.135, -1.547], [0.929, 2.757, 1.405], [-0.187, 2.584, 0.038], [-0.429, 1.631, 1.524]],
 "forces": [[-7.215, 0.694, 2.354], [-0.63, -3.324, -5.408], [-5.876, -5.869, -4.247], [6.34, 7.666, 10.346], [11.061, 8.466, 0.293], [-6.655, -4.966, 8.628], [-9.124, 1.757, -4.228], [-0.212, -4.031, 0.986], [4.147, 8.501, -1.825], [-5.263, 5.929, 4.802], [3.342, -0.968, 1.315], [0.431, -1.181, 0.358], [2.292, 2.088, -0.895], [-5.158, -4.21, -5.499], [1.518, 0.102, 0.654], [8.674, -1.685, -3.335], [0.085, 0.642, -0.098], [-0.254, -2.417, 1.214], [-1.633, -2.115, -0.707], [0.707, -1.438, -0.803], [-0.076, -2.177, -0.997], [0.453, -0.996, -0.319], [3.046, -0.468, -2.588]],
 "work": [[0.648], [0.262], [0.276], [0.962], [0.569], [1.047], [0.611], [-0.084], [0.99], [0.996], [0.055], [-0.02], [0.145], [0.371], [0.02], [0.336], [0.032], [0.138], [-0.001], [0.035], [0.017], [-0.021], [0.307]]}

Sum of the work: 7.693 eV. Energy above the relaxed shape: 7.739 eV